## Isomers of C9H14O, computed (gas phase, 298.15 K, from a machine-learned potential, ±0.2 kcal/mol)

isomer	relative enthalpy (kcal/mol)
C=C/C=C\C(=O)C(C)(C)C	2.0
C=C/C=C/C(=O)C(C)(C)C	0.0